## Calculated proton affinities (isolated molecules, 298.15 K, machine-learned potential, ±2 kJ/mol)

### N=C(O)CF

| ion formed | atom | proton affinity (kJ/mol) |
| --- | --- | --- |
| [NH2+]=C(O)CF | N | 882.3 |
| N=C([OH2+])CF | O | 699.5 |

### N=C(O)CO

| ion formed | atom | proton affinity (kJ/mol) |
| --- | --- | --- |
| N=C([OH2+])CO | O | 741.7 |

### N=C(O)COC(F)(F)F

| ion formed | atom | proton affinity (kJ/mol) |
| --- | --- | --- |
| [NH2+]=C(O)COC(F)(F)F | N | 880.8 |
| N=C([OH2+])COC(F)(F)F | O | 700.0 |

### N=C(O)C[SiH3]

| ion formed | atom | proton affinity (kJ/mol) |
| --- | --- | --- |
| [NH2+]=C(O)C[SiH3] | N | 928.7 |

### N=C(O)Cc1ccc(C(F)(F)F)cc1

| ion formed | atom | proton affinity (kJ/mol) |
| --- | --- | --- |
| [NH2+]=C(O)Cc1ccc(C(F)(F)F)cc1 | N | 918.7 |
| N=C([OH2+])Cc1ccc(C(F)(F)F)cc1 | O | 735.9 |

### N=C(O)Cc1ccc(N)cc1

| ion formed | atom | proton affinity (kJ/mol) |
| --- | --- | --- |
| Nc1ccc(CC(=[NH2+])O)cc1 | N | 959.6 |
| N=C(O)Cc1ccc([NH3+])cc1 | N | 874.5 |
| N=C([OH2+])Cc1ccc(N)cc1 | O | 778.1 |

### N=C(O)Cc1ccncc1

| ion formed | atom | proton affinity (kJ/mol) |
| --- | --- | --- |
| N=C(O)Cc1cc[nH+]cc1 | N | 941.8 |
| [NH2+]=C(O)Cc1ccncc1 | N | 916.4 |
| N=C([OH2+])Cc1ccncc1 | O | 734.7 |

### CC(C)CC(=O)Br

| ion formed | atom | proton affinity (kJ/mol) |
| --- | --- | --- |
| CC(C)CC(=[OH+])Br | O | 762.0 |

### Cc1ccc(CC(=O)Br)cc1

| ion formed | atom | proton affinity (kJ/mol) |
| --- | --- | --- |
| Cc1ccc(CC(=[OH+])Br)cc1 | O | 787.4 |

### N#CCC(=O)Br

| ion formed | atom | proton affinity (kJ/mol) |
| --- | --- | --- |
| [NH+]#CCC(=O)Br | N | 754.7 |
| N#CCC(=[OH+])Br | O | 693.1 |

### N#Cc1ccc(CC(=O)Br)cc1

| ion formed | atom | proton affinity (kJ/mol) |
| --- | --- | --- |
| [NH+]#Cc1ccc(CC(=O)Br)cc1 | N | 804.4 |
| N#Cc1ccc(CC(=[OH+])Br)cc1 | O | 747.0 |

### Nc1ccc(CC(=O)Br)cc1

| ion formed | atom | proton affinity (kJ/mol) |
| --- | --- | --- |
| [NH3+]c1ccc(CC(=O)Br)cc1 | N | 867.0 |
| Nc1ccc(CC(=[OH+])Br)cc1 | O | 801.0 |